Calculated enthalpies of isomers (isolated molecules, 298.15 K):

**C7H14NP (±0.8 kJ/mol)**

isomer: ΔH relative to the lowest isomer listed (kJ/mol)
C=C(/C=C\CN)P(C)C: 12.2
C=C(/C=C/CN)P(C)C: 0.0

**C8H15FO (±0.8 kJ/mol)**

OCC[C@@H]1CCCC[C@H]1F: 0.0
OCC[C@@H]1CCCC[C@@H]1F: 1.1

**C7H8N2O3 (±0.9 kJ/mol)**

N#CC/C=N\OC(=O)C[C@@H]1CO1: 0.0
N#CC/C=N/OC(=O)C[C@@H]1CO1: 1.0

**C7H12O4 (±0.9 kJ/mol)**

CO[C@@](O)(C[C@H]1CO1)[C@H]1CO1: 2.6
CO[C@@](O)(C[C@H]1CO1)[C@@H]1CO1: 0.0
CO[C@@](O)(C[C@@H]1CO1)[C@H]1CO1: 5.6
CO[C@@](O)(C[C@@H]1CO1)[C@@H]1CO1: 7.1

**C3H3N3O4 (±1.9 kJ/mol)**

NC(=O)Oc1nc(O)no1: 0.0
COc1noc([N+](=O)[O-])n1: 419.8
N#C[C@@H](N[N+](=O)[O-])C(=O)O: 268.8
O=C1NC(=O)[C@@H]([N+](=O)[O-])N1: 110.2

**C12H11ClO (±1 kJ/mol)**

CC(=O)/C=C\C=C/c1ccc(Cl)cc1: 19.1
CC(=O)/C=C\C=C\c1ccc(Cl)cc1: 5.0
CC(=O)/C=C/C=C/c1ccc(Cl)cc1: 0.0
CC(=O)/C=C/C=C\c1ccc(Cl)cc1: 10.2

**C9H16O3S (±1 kJ/mol)**

C=C(C)CC(=O)O[C@@H](C)C[S@@](C)=O: 3.6
C=C(C)CC(=O)O[C@@H](C)C[S@](C)=O: 0.0

**C9H10N2O2 (±1 kJ/mol)**

N#C[C@@]12C[C@@H]1[C@H]1CC[C@@]1([N+](=O)[O-])C2: 0.0
N#C[C@@]12C[C@@H]1[C@H]1CC[C@]1([N+](=O)[O-])C2: 120.6